Calculated positions (Å), relaxed positions (Å), forces (eV/Å, ±0.009) and work on the way back, half of force times distance (eV), distorted molecules. Atoms in the order of the SMILES, hydrogens last

## FCCCCBr

14
positions, relaxed positions, forces, work
F 2.493 -0.398 -0.453 2.508 -0.329 -0.471 -0.105 0.662 -0.225 0.024
C 1.400 -0.268 -1.333 1.398 -0.344 -1.312 -2.396 -4.540 4.687 0.224
C 0.167 0.352 -0.579 0.238 0.346 -0.641 2.132 0.077 -4.727 0.222
C -0.148 -0.337 0.658 -0.167 -0.335 0.658 -6.550 0.850 -3.536 0.063
C -1.313 0.425 1.280 -1.322 0.346 1.359 -1.323 -1.987 4.110 0.247
Br -3.010 0.182 0.327 -2.973 0.224 0.324 0.356 0.220 -0.125 0.011
H 1.143 -1.371 -1.517 1.171 -1.388 -1.527 0.200 1.531 -0.289 -0.009
H 1.693 0.179 -2.170 1.683 0.161 -2.234 1.159 2.109 -3.306 0.081
H 0.461 1.372 -0.464 0.505 1.386 -0.449 -0.141 0.932 0.587 0.008
H -0.611 0.353 -1.398 -0.602 0.349 -1.338 0.330 -0.111 1.212 0.038
H -0.442 -1.349 0.448 -0.420 -1.380 0.472 -0.201 -0.552 0.128 0.008
H 0.607 -0.313 1.227 0.681 -0.326 1.346 5.591 0.076 4.589 0.479
H -1.210 1.502 1.541 -1.148 1.407 1.501 0.217 -0.844 -0.676 0.060
H -1.589 -0.139 2.332 -1.552 -0.118 2.312 0.731 1.578 -2.428 0.054

Sum of the work: 1.512 eV. Energy above the relaxed shape: 1.455 eV

## C#CC[C@H](O)/C=C/OC(F)(F)F

19
positions, relaxed positions, forces, work
C 1.011 2.433 3.401 1.011 2.433 3.401 0.019 0.010 0.051 0.000
C 0.495 2.188 2.340 0.495 2.188 2.340 -0.024 0.002 -0.056 0.000
C -0.102 1.785 1.069 -0.102 1.785 1.069 0.019 -0.007 0.051 0.000
C -0.291 0.262 1.023 -0.291 0.262 1.023 -0.108 0.059 -0.014 0.000
O 0.945 -0.401 1.187 0.945 -0.401 1.187 0.021 -0.015 -0.013 0.000
C -0.889 -0.154 -0.279 -0.889 -0.154 -0.279 0.432 0.238 0.828 0.000
C -0.281 -0.990 -1.106 -0.281 -0.990 -1.106 -0.059 1.017 1.679 0.000
O -0.969 -1.246 -2.221 -0.899 -1.330 -2.301 1.714 -3.349 -4.150 0.367
C -0.207 -2.170 -3.092 -0.207 -2.170 -3.092 -1.144 1.115 0.843 0.000
F -0.928 -2.397 -4.171 -0.928 -2.397 -4.171 0.011 0.280 0.489 0.000
F 0.047 -3.335 -2.494 0.047 -3.335 -2.494 -0.305 0.633 0.052 0.000
F 0.969 -1.661 -3.464 0.969 -1.661 -3.464 -0.599 0.104 0.364 0.000
H 1.455 2.682 4.333 1.455 2.682 4.333 0.005 0.002 0.004 0.000
H -1.065 2.278 0.936 -1.065 2.278 0.936 -0.004 -0.002 0.000 0.000
H 0.546 2.081 0.243 0.546 2.081 0.243 0.005 -0.001 -0.012 0.000
H -0.974 -0.017 1.833 -0.974 -0.017 1.833 0.012 0.010 0.041 0.000
H 1.348 -0.067 1.994 1.348 -0.067 1.994 -0.001 0.002 0.003 0.000
H -1.858 0.251 -0.542 -1.858 0.251 -0.542 0.017 -0.021 -0.016 0.000
H 0.679 -1.441 -0.911 0.679 -1.441 -0.911 -0.016 -0.078 -0.143 0.000

Sum of the work: 0.367 eV. Energy above the relaxed shape: 0.399 eV